# Dissociation curves (computed, isolated molecules, molecules kept rigid in the shapes that they have in contact, zero with the same shapes far apart, ±0.004 eV)

## CC(=O)[C@@H]1CS1 and fluorobenzene (Fc1ccccc1), C···C

distance (Å)  interaction energy (eV)
2.93          -0.098
3.13          -0.200
3.33          -0.223
3.53          -0.210
3.73          -0.184
4.03          -0.142
4.33          -0.107
4.83          -0.065
5.33          -0.040
6.33          -0.018
7.33          -0.009
9.33          -0.003

## O=C(F)C1CC1 and fluorobenzene (Fc1ccccc1), C···C

distance (Å)  interaction energy (eV)
2.93          -0.085
3.13          -0.168
3.33          -0.186
3.53          -0.175
3.73          -0.154
4.03          -0.120
4.33          -0.091
4.83          -0.057
5.33          -0.036
6.33          -0.017
7.33          -0.010
9.33          -0.004

## hydronium ([OH3+]) and glyoxal (O=CC=O), H···O

distance (Å)  interaction energy (eV)
1.03          -0.826
1.23          -1.699
1.43          -1.870
1.63          -1.786
1.83          -1.618
2.13          -1.350
2.43          -1.118
2.93          -0.829
3.43          -0.633
4.43          -0.400
5.43          -0.272
7.43          -0.147

## N#CCCCl and bromomethane (CBr), C···Br

distance (Å)  interaction energy (eV)
3.21          -0.125
3.41          -0.197
3.61          -0.214
3.81          -0.204
4.01          -0.183
4.31          -0.146
4.61          -0.113
5.11          -0.073
5.61          -0.047
6.61          -0.022
7.61          -0.011
9.61          -0.004

## OCCCO and ammonia (N), H···N

distance (Å)  interaction energy (eV)
1.51          -0.137
1.71          -0.325
1.91          -0.366
2.11          -0.344
2.31          -0.300
2.61          -0.231
2.91          -0.173
3.41          -0.108
3.91          -0.070
4.91          -0.033
5.91          -0.017
7.91          -0.007

## chlorine (ClCl) and glyoxal (O=CC=O), Cl···O

distance (Å)  interaction energy (eV)
2.39          -0.022
2.59          -0.106
2.79          -0.124
2.99          -0.114
3.19          -0.096
3.49          -0.069
3.79          -0.047
4.29          -0.025
4.79          -0.014
5.79          -0.004
6.79          -0.001
8.79          0.000